# Calculated effects of one substituent (isolated molecules, 298.15 K, ±0.6 kcal/mol)

## Bond dissociation enthalpy

substituent	molecule	product	bond dissociation enthalpy (kcal/mol)
vinyl	C=CCS(=O)(=O)NCSC	C=CCS([NH])(=O)=O + [CH2]SC	82.5
hydroxy	CSCNS(=O)(=O)CO	[CH2]SC + [NH]S(=O)(=O)CO	83.1
cyano	CSCNS(=O)(=O)CC#N	[CH2]SC + N#CCS([NH])(=O)=O	85.8
mercapto	CSCNS(=O)(=O)CS	[CH2]SC + [NH]S(=O)(=O)CS	83.4
carbamoyl	CSCNS(=O)(=O)CC(N)=O	[CH2]SC + [NH]S(=O)(=O)CC(N)=O	84.3
methoxycarbonyl	COC(=O)CS(=O)(=O)NCSC	COC(=O)CS([NH])(=O)=O + [CH2]SC	84.2
benzyl	CSCNS(=O)(=O)CCc1ccccc1	[CH2]SC + [NH]S(=O)(=O)CCc1ccccc1	81.5
methoxy	COCS(=O)(=O)NCSC	COCS([NH])(=O)=O + [CH2]SC	83.1
ethynyl	C#CCS(=O)(=O)NCSC	C#CCS([NH])(=O)=O + [CH2]SC	83.4
acetyl	CSCNS(=O)(=O)CC(C)=O	[CH2]SC + CC(=O)CS([NH])(=O)=O	84.3
aminomethyl	CSCNS(=O)(=O)CCN	[CH2]SC + [NH]S(=O)(=O)CCN	81.7
ethyl	CCCS(=O)(=O)NCSC	CCCS([NH])(=O)=O + [CH2]SC	80.5
methyl	CCS(=O)(=O)NCSC	CCS([NH])(=O)=O + [CH2]SC	81.4
dimethylamino	CSCNS(=O)(=O)CN(C)C	[CH2]SC + CN(C)CS([NH])(=O)=O	82.5
carboxy	CSCNS(=O)(=O)CC(=O)O	[CH2]SC + [NH]S(=O)(=O)CC(=O)O	86.2
amino	CSCNS(=O)(=O)CN	[CH2]SC + [NH]S(=O)(=O)CN	81.4
tert-butyl	CSCNS(=O)(=O)CC(C)(C)C	[CH2]SC + CC(C)(C)CS([NH])(=O)=O	81.4
fluoro	CSCNS(=O)(=O)CF	[CH2]SC + [NH]S(=O)(=O)CF	84.9
chloro	CSCNS(=O)(=O)CCl	[CH2]SC + [NH]S(=O)(=O)CCl	83.4
bromo	CSCNS(=O)(=O)CBr	[CH2]SC + [NH]S(=O)(=O)CBr	83.9

## Deprotonation enthalpy

substituent	molecule	product	deprotonation enthalpy (kcal/mol)
dimethylamino	CN(C)c1cccc(C(=O)NCS)c1	CN(C)c1cccc(C(=O)[N-]CS)c1	347.0
formyl	O=Cc1cccc(C(=O)NCS)c1	O=Cc1cccc(C(=O)[N-]CS)c1	338.4
methyl	Cc1cccc(C(=O)NCS)c1	Cc1cccc(C(=O)[N-]CS)c1	345.6
carboxy	O=C(O)c1cccc(C(=O)NCS)c1	O=C(O)c1cccc(C(=O)[N-]CS)c1	340.4
trifluoromethyl	O=C(NCS)c1cccc(C(F)(F)F)c1	O=C([N-]CS)c1cccc(C(F)(F)F)c1	338.6
ethyl	CCc1cccc(C(=O)NCS)c1	CCc1cccc(C(=O)[N-]CS)c1	345.4
aminomethyl	NCc1cccc(C(=O)NCS)c1	NCc1cccc(C(=O)[N-]CS)c1	345.4
amino	Nc1cccc(C(=O)NCS)c1	Nc1cccc(C(=O)[N-]CS)c1	346.5
vinyl	C=Cc1cccc(C(=O)NCS)c1	C=Cc1cccc(C(=O)[N-]CS)c1	343.5
cyano	N#Cc1cccc(C(=O)NCS)c1	N#Cc1cccc(C(=O)[N-]CS)c1	335.6
H	O=C(NCS)c1ccccc1	O=C([N-]CS)c1ccccc1	344.9
acetamido	CC(=O)Nc1cccc(C(=O)NCS)c1	CC(=O)Nc1cccc(C(=O)[N-]CS)c1	342.4
fluoro	O=C(NCS)c1cccc(F)c1	O=C([N-]CS)c1cccc(F)c1	341.4
methylsulfonyl	CS(=O)(=O)c1cccc(C(=O)NCS)c1	CS(=O)(=O)c1cccc(C(=O)[N-]CS)c1	336.8
chloro	O=C(NCS)c1cccc(Cl)c1	O=C([N-]CS)c1cccc(Cl)c1	340.5
benzyl	O=C(NCS)c1cccc(Cc2ccccc2)c1	O=C([N-]CS)c1cccc(Cc2ccccc2)c1	343.9
bromo	O=C(NCS)c1cccc(Br)c1	O=C([N-]CS)c1cccc(Br)c1	340.2
ethynyl	C#Cc1cccc(C(=O)NCS)c1	C#Cc1cccc(C(=O)[N-]CS)c1	342.1
hydroxymethyl	O=C(NCS)c1cccc(CO)c1	O=C([N-]CS)c1cccc(CO)c1	342.4
methoxy	COc1cccc(C(=O)NCS)c1	COc1cccc(C(=O)[N-]CS)c1	344.7

## Proton affinity

substituent	molecule	product	proton affinity (kcal/mol)
chloro	Clc1ccc2nc(C3CC3)[nH]c2c1	Clc1ccc2[nH+]c(C3CC3)[nH]c2c1	229.4
hydroxy	Oc1ccc2nc(C3CC3)[nH]c2c1	Oc1ccc2[nH+]c(C3CC3)[nH]c2c1	234.4
bromo	Brc1ccc2nc(C3CC3)[nH]c2c1	Brc1ccc2[nH+]c(C3CC3)[nH]c2c1	229.4
mercapto	Sc1ccc2nc(C3CC3)[nH]c2c1	Sc1ccc2[nH+]c(C3CC3)[nH]c2c1	232.1
acetoxy	CC(=O)Oc1ccc2nc(C3CC3)[nH]c2c1	CC(=O)Oc1ccc2[nH+]c(C3CC3)[nH]c2c1	233.4
formyl	O=Cc1ccc2nc(C3CC3)[nH]c2c1	O=Cc1ccc2[nH+]c(C3CC3)[nH]c2c1	227.3
methoxy	COc1ccc2nc(C3CC3)[nH]c2c1	COc1ccc2[nH+]c(C3CC3)[nH]c2c1	235.6
fluoro	Fc1ccc2nc(C3CC3)[nH]c2c1	Fc1ccc2[nH+]c(C3CC3)[nH]c2c1	231.2
amino	Nc1ccc2nc(C3CC3)[nH]c2c1	Nc1ccc2[nH+]c(C3CC3)[nH]c2c1	237.4
trifluoromethyl	FC(F)(F)c1ccc2nc(C3CC3)[nH]c2c1	FC(F)(F)c1ccc2[nH+]c(C3CC3)[nH]c2c1	226.4
nitro	O=[N+]([O-])c1ccc2nc(C3CC3)[nH]c2c1	O=[N+]([O-])c1ccc2[nH+]c(C3CC3)[nH]c2c1	222.8
dimethylamino	CN(C)c1ccc2nc(C3CC3)[nH]c2c1	CN(C)c1ccc2[nH+]c(C3CC3)[nH]c2c1	239.7
isopropyl	CC(C)c1ccc2nc(C3CC3)[nH]c2c1	CC(C)c1ccc2[nH+]c(C3CC3)[nH]c2c1	235.5
ethynyl	C#Cc1ccc2nc(C3CC3)[nH]c2c1	C#Cc1ccc2[nH+]c(C3CC3)[nH]c2c1	231.0
methylthio	CSc1ccc2nc(C3CC3)[nH]c2c1	CSc1ccc2[nH+]c(C3CC3)[nH]c2c1	233.9
vinyl	C=Cc1ccc2nc(C3CC3)[nH]c2c1	C=Cc1ccc2[nH+]c(C3CC3)[nH]c2c1	233.7
methoxycarbonyl	COC(=O)c1ccc2nc(C3CC3)[nH]c2c1	COC(=O)c1ccc2[nH+]c(C3CC3)[nH]c2c1	230.5
methyl	Cc1ccc2nc(C3CC3)[nH]c2c1	Cc1ccc2[nH+]c(C3CC3)[nH]c2c1	235.0
carbamoyl	NC(=O)c1ccc2nc(C3CC3)[nH]c2c1	NC(=O)c1ccc2[nH+]c(C3CC3)[nH]c2c1	230.0
ethyl	CCc1ccc2nc(C3CC3)[nH]c2c1	CCc1ccc2[nH+]c(C3CC3)[nH]c2c1	235.3